Isomers, computed (isolated molecules, 298.15 K, ±1.2 kJ/mol):

C6H6O2:

| isomer | ΔH relative to the lowest isomer listed (kJ/mol) |
| --- | --- |
| CC#C/C=C/C(=O)O | 0 |
| c1cc2c(o1)CCO2 | 33 |
| C#CCC(=O)/C=C\O | 59 |
| C#CC(=O)C(=O)CC | 82 |
| O=CC=C=C[C@@H]1CO1 | 168 |
| O=CC1=C[C@@H]1[C@H]1CO1 | 260 |

C5H7NO:

| isomer | ΔH relative to the lowest isomer listed (kJ/mol) |
| --- | --- |
| CNc1ccoc1 | 0 |
| CC#CC/N=C/O | 87 |
| C#CC[C@@H]1N[C@H]1O | 179 |
| CC#CN1C[C@@H]1O | 205 |

C13H15NO3:

| isomer | ΔH relative to the lowest isomer listed (kJ/mol) |
| --- | --- |
| C=C[C@@H](O/C=C/CC)c1ccc([N+](=O)[O-])cc1 | 0 |
| C=C[C@@H](O/C=C\CC)c1ccc([N+](=O)[O-])cc1 | 1 |

C16H26FN3O3S:

| isomer | ΔH relative to the lowest isomer listed (kJ/mol) |
| --- | --- |
| CO[C@@H]([C@@H](c1cnnnc1)C(C)(C)C)[C@@]1(OC)CCSCO[C@H]1F | 0 |
| CO[C@@H]([C@@H](c1cnnnc1)C(C)(C)C)[C@@]1(OC)CCSCO[C@@H]1F | 3 |
| CO[C@@H]([C@@H](c1cnnnc1)C(C)(C)C)[C@]1(OC)CCSCO[C@H]1F | 11 |
| CO[C@@H]([C@@H](c1cnnnc1)C(C)(C)C)[C@]1(OC)CCSCO[C@@H]1F | 15 |

C11H14OS:

| isomer | ΔH relative to the lowest isomer listed (kJ/mol) |
| --- | --- |
| CS[C@@H]1C[C@H](c2ccccc2)CO1 | 0 |
| CS[C@@H]1C[C@@H](c2ccccc2)CO1 | 2 |

C9H12O4:

| isomer | ΔH relative to the lowest isomer listed (kJ/mol) |
| --- | --- |
| COC(=O)[C@@H]1CC[C@@H](C(C)=O)C1=O | 0 |
| COC(=O)[C@@H]1CC[C@H](C(C)=O)C1=O | 1 |

C17H24OS:

| isomer | ΔH relative to the lowest isomer listed (kJ/mol) |
| --- | --- |
| C[C@@]1(/C=C/Cc2cccc(CO)c2)CCCCCS1 | 0 |
| C[C@@]1(/C=C\Cc2cccc(CO)c2)CCCCCS1 | 10 |

C7H12O3S3:

| isomer | ΔH relative to the lowest isomer listed (kJ/mol) |
| --- | --- |
| C=C[C@@H](S/C=C/[S@@](C)=O)S(C)(=O)=O | 0 |
| C=C[C@@H](S/C=C/[S@](C)=O)S(C)(=O)=O | 1 |
| C=C[C@@H](S/C=C\[S@](C)=O)S(C)(=O)=O | 5 |
| C=C[C@@H](S/C=C\[S@@](C)=O)S(C)(=O)=O | 7 |